Isomers (calculated, gas phase, 298.15 K)

**C10H12O3 (±1 kJ/mol)**

isomer: enthalpy above the lowest of these (kJ/mol)
C#CC[C@H]1CC[C@H](OC(C)=O)C1=O: 0.0
C#CC[C@H]1CC[C@@H](OC(C)=O)C1=O: 2.4

**C9H11Cl (±1.9 kJ/mol)**

Cc1ccc([C@H](C)Cl)cc1: 0.0
C[C@H](Cl)Cc1ccccc1: 1.5
CC[C@H](Cl)c1ccccc1: 8.4
C[C@H](CCl)c1ccccc1: 11.1
ClCCCc1ccccc1: 11.2
CCCc1ccc(Cl)cc1: 11.8

**C3H5NO2 (±0.7 kJ/mol)**

O/C=C\C=N\O: 0.0
O/C=C\C=N/O: 14.0
O/C=C/C=N\O: 18.9
O/C=C/C=N/O: 19.8